# Effects of one substituent, calculated (gas phase, 298.15 K)

## Bond dissociation enthalpy (±1.8 kJ/mol)

substituent	molecule	product	bond dissociation enthalpy (kJ/mol)
ethynyl	C#CCC(=O)SCCC	C#C[CH2] + CCCS[C]=O	288
mercapto	CCCSC(=O)CS	CCCS[C]=O + [CH2]S	315
carboxy	CCCSC(=O)CC(=O)O	CCCS[C]=O + [CH2]C(=O)O	320
fluoro	CCCSC(=O)CF	CCCS[C]=O + [CH2]F	340
H	CCCSC(C)=O	CCCS[C]=O + [CH3]	349

## Deprotonation enthalpy (±2 kJ/mol)

substituent	molecule	product	deprotonation enthalpy (kJ/mol)
nitro	O=[N+]([O-])c1cc2cccc([N+](=O)[O-])c2[nH]1	O=[N+]([O-])c1cc2cccc([N+](=O)[O-])c2[n-]1	1373
mercapto	O=[N+]([O-])c1cccc2cc(S)[nH]c12	O=[N+]([O-])c1cccc2cc(S)[n-]c12	1412
methoxycarbonyl	COC(=O)c1cc2cccc([N+](=O)[O-])c2[nH]1	COC(=O)c1cc2cccc([N+](=O)[O-])c2[n-]1	1421
aminomethyl	NCc1cc2cccc([N+](=O)[O-])c2[nH]1	NCc1cc2cccc([N+](=O)[O-])c2[n-]1	1430
methyl	Cc1cc2cccc([N+](=O)[O-])c2[nH]1	Cc1cc2cccc([N+](=O)[O-])c2[n-]1	1443

## Oxidation of the C(=O)-H group with hydrogen peroxide with OO (±4 kJ/mol)

substituent	molecule	product	reaction enthalpy (kJ/mol)
4-nitrophenyl	COCCN(C=O)Cc1ccc([N+](=O)[O-])cc1	COCCN(Cc1ccc([N+](=O)[O-])cc1)C(=O)O + O	-344
4-fluorophenyl	COCCN(C=O)Cc1ccc(F)cc1	COCCN(Cc1ccc(F)cc1)C(=O)O + O	-343
4-methylphenyl	COCCN(C=O)Cc1ccc(C)cc1	COCCN(Cc1ccc(C)cc1)C(=O)O + O	-342
aminomethyl	COCCN(C=O)CCN	COCCN(CCN)C(=O)O + O	-339
hydroxy	COCCN(C=O)CO	COCCN(CO)C(=O)O + O	-335